## Bonds broken and formed (calculated, gas phase, 298.15 K, bond dissociation enthalpies in kJ/mol, ±1.9 kJ/mol)

N#COc1nnns1 + [H][H] → C#N + Oc1nnns1: ΔH -145 kJ/mol
  broken: C-O in N#COc1nnns1 333, H-H in [H][H] 435
  formed: C-H in C#N 528, O-H in Oc1nnns1 385